Calculated enthalpies of isomers (isolated molecules, 298.15 K)

C6H6F3NO2 (±0.9 kJ/mol)

| isomer | relative enthalpy (kJ/mol) |
| --- | --- |
| O=C1NC(=O)[C@@H](C(F)F)[C@@H]1CF | 0.0 |
| O=C1NC(=O)[C@@H](C(F)F)[C@H]1CF | 17.2 |

C14H18N4O (±3 kJ/mol)

| isomer | relative enthalpy (kJ/mol) |
| --- | --- |
| CC(C)c1ccccc1NC(=O)N(C)c1cnc[nH]1 | 0.0 |
| CC[C@H]1[C@@H](C(=O)c2cccnc2N)CCN[C@@H]1C#N | 33.8 |
| C#Cc1ccc(CN[C@@H]2CCNCN2)cc1C(N)=O | 199.5 |

C15H23N3O2S (±1.3 kJ/mol)

| isomer | relative enthalpy (kJ/mol) |
| --- | --- |
| CC(C)(C)S[C@@H]1CCO[C@@H]1NC(=O)Nc1ccccc1N | 0.0 |
| CC(C)(C)S[C@@H]1CCO[C@H]1NC(=O)Nc1ccccc1N | 2.8 |